Geometry and vibrations, computed (gas phase, Å, at the energy minimum):

**Cc1ccc([C@H]2CCC=C[C@@H]2CO)cc1, C14H18O**

33
Cc1ccc([C@H]2CCC=C[C@@H]2CO)cc1 C14H18O
H 1.09 1.34 3.42
C -0.06 -1.49 2.81
H -0.55 1.53 3.99
H -2.12 0.36 -0.33
H -1.08 -1.51 0.94
O 2.22 -2.14 1.06
H 2.09 0.54 -1.08
H -2.56 0.80 -2.70
H 2.25 -2.14 2.02
H 0.85 -2.19 -0.42
C 0.02 0.42 -0.52
C 0.04 -0.50 3.70
C -0.50 0.93 -3.25
C 0.31 0.15 0.93
H -0.13 -2.51 3.17
C 0.81 0.85 -2.77
C -1.54 0.74 -2.35
H 0.07 -0.73 4.76
C -1.29 0.49 -1.00
C 0.08 0.95 3.30
H -1.71 1.71 -4.85
C -0.39 1.14 1.87
H -0.20 2.16 1.53
H 0.52 -3.32 0.90
H -1.47 0.99 1.82
C 1.06 0.60 -1.43
H 1.38 0.25 1.09
C -0.77 1.17 -4.71
C -0.07 -1.29 1.32
H 1.64 1.00 -3.46
H 0.02 1.76 -5.17
H -0.85 0.23 -5.26
C 0.87 -2.31 0.66

Vibrational wavenumbers, cm⁻¹: 10, 32, 48, 67, 115, 126, 181, 217, 235, 257, 303, 341, 350, 379, 414, 418, 456, 486, 542, 548, 635, 650, 709, 717, 736, 791, 824, 842, 853, 868, 902, 914, 962, 964, 984, 993, 997, 1008, 1028, 1040, 1056, 1065, 1098, 1115, 1126, 1131, 1188, 1199, 1204, 1221, 1237, 1244, 1253, 1292, 1303, 1317, 1335, 1353, 1366, 1376, 1387, 1404, 1417, 1422, 1434, 1449, 1483, 1496, 1497, 1502, 1516, 1555, 1622, 1665, 1700, 2994, 3010, 3018, 3026, 3038, 3040, 3066, 3085, 3104, 3106, 3126, 3128, 3162, 3165, 3166, 3179, 3182, 3809
Zero-point energy: 755.8 kJ/mol
Entropy at 298.15 K (vibrations below 60 cm^-1 counted as 60): 499.7 J/(mol K)
Rotational constants (GHz): 1.219, 0.345, 0.305

**C[C@]12C[C@H](C=O)CC[C@H]1[C@@](N)(F)N[C@@H]2C(=O)Oc1ccn[nH]1, C14H19FN4O3**

41
C[C@]12C[C@H](C=O)CC[C@H]1[C@@](N)(F)N[C@@H]2C(=O)Oc1ccn[nH]1 C14H19FN4O3
O -2.76 -1.24 3.04
F 2.03 -2.50 0.56
H -1.63 -1.53 -0.64
N -0.53 4.64 -3.42
C -0.83 -1.73 0.07
C -1.62 4.08 -3.94
H -0.20 -0.55 3.20
C -1.40 -2.33 1.36
H 0.61 -0.93 -1.76
H -0.18 -2.48 -0.37
H 2.81 0.35 -0.49
C -0.58 2.47 -2.90
C 0.46 -1.25 2.68
C 2.23 -1.11 0.76
O 1.62 2.04 -1.32
H 3.39 -1.26 2.39
H -1.72 0.84 -0.26
C -0.03 -0.43 0.27
C 0.99 -0.55 1.43
O -0.22 1.26 -2.37
C -0.31 -2.54 2.41
H -1.83 -3.30 1.09
H -1.48 0.64 1.47
C 0.85 1.15 -1.55
H -3.34 -1.30 1.12
C -2.58 -1.55 1.89
H 1.29 -1.45 3.36
H 0.36 -3.31 2.05
H 0.96 3.77 -2.29
H -0.41 1.69 0.57
H -2.47 2.00 -3.92
H 1.28 0.47 1.71
H -2.30 4.69 -4.51
H -0.76 -2.88 3.34
C -0.96 0.75 0.52
C 0.92 -0.24 -0.98
C -1.71 2.71 -3.64
N 3.44 -0.88 1.46
N 0.10 3.63 -2.79
H 4.21 -1.32 0.97
N 2.29 -0.52 -0.55

Vibrational wavenumbers, cm⁻¹: 25, 30, 35, 87, 89, 95, 116, 142, 157, 182, 209, 229, 257, 262, 286, 296, 314, 325, 326, 338, 353, 375, 386, 438, 450, 478, 534, 547, 574, 597, 646, 663, 666, 673, 702, 708, 743, 753, 778, 780, 789, 812, 829, 858, 864, 894, 895, 910, 927, 942, 972, 984, 997, 1020, 1042, 1047, 1053, 1062, 1091, 1098, 1118, 1138, 1155, 1163, 1169, 1190, 1219, 1233, 1250, 1253, 1273, 1295, 1309, 1312, 1323, 1345, 1356, 1366, 1376, 1378, 1388, 1391, 1410, 1418, 1424, 1432, 1446, 1483, 1490, 1494, 1500, 1509, 1522, 1524, 1612, 1662, 1776, 1792, 2899, 2996, 3025, 3032, 3034, 3042, 3069, 3069, 3080, 3099, 3108, 3121, 3122, 3259, 3286, 3522, 3528, 3611, 3681
Zero-point energy: 884.1 kJ/mol
Entropy at 298.15 K (vibrations below 60 cm^-1 counted as 60): 594.3 J/(mol K)
Rotational constants (GHz): 0.493, 0.178, 0.145

**C[C@]12C[C@H](C=O)CC[C@@H]1[C@](N)(F)N[C@H]2C(=O)Oc1ccn[nH]1, C14H19FN4O3**

41
C[C@]12C[C@H](C=O)CC[C@@H]1[C@](N)(F)N[C@H]2C(=O)Oc1ccn[nH]1 C14H19FN4O3
C -0.97 -1.40 -2.24
C -0.82 -0.30 1.36
H -1.37 0.40 1.99
H -2.83 0.43 -1.34
N -0.60 -3.59 0.19
O -2.15 1.45 -3.73
C -0.12 1.08 -0.78
O 1.40 -1.15 1.78
H -0.34 -0.28 -3.99
N -1.36 -1.64 1.46
H 0.31 -3.49 0.62
H -0.99 -2.18 2.22
H -3.15 -0.28 0.23
C -0.68 -1.32 -0.76
C 4.07 2.48 2.89
C -1.03 0.03 -0.15
C -2.51 0.42 -0.30
H -1.66 2.75 -2.28
H -0.72 -2.39 -2.62
C 2.70 2.67 2.64
H 4.81 3.23 3.13
H -2.02 -1.23 -2.45
H -0.34 2.08 -0.40
C -1.45 1.80 -2.81
N 4.44 1.21 2.80
C -1.29 -2.34 0.19
O 0.96 1.04 2.09
H -2.67 1.42 0.11
H -1.13 -4.29 0.69
H 0.92 0.87 -0.52
N 3.30 0.55 2.49
H 2.12 3.57 2.64
H 0.40 -1.45 -0.63
C 0.63 -0.23 1.76
F -2.59 -2.65 -0.20
C -0.10 -0.34 -2.93
C -0.23 1.06 -2.32
H 3.29 -0.44 2.35
C 2.25 1.39 2.38
H 0.60 1.68 -2.69
H 0.95 -0.65 -2.85

Vibrational wavenumbers, cm⁻¹: 28, 33, 44, 69, 87, 96, 130, 134, 148, 184, 216, 227, 244, 262, 280, 286, 297, 321, 329, 336, 367, 376, 394, 425, 449, 460, 516, 539, 559, 573, 605, 636, 663, 677, 695, 707, 720, 746, 773, 782, 792, 810, 840, 861, 875, 895, 920, 926, 936, 950, 954, 990, 1011, 1020, 1025, 1043, 1051, 1069, 1116, 1116, 1127, 1135, 1145, 1150, 1162, 1181, 1205, 1232, 1235, 1246, 1253, 1272, 1293, 1303, 1334, 1335, 1358, 1369, 1373, 1378, 1383, 1386, 1393, 1418, 1420, 1425, 1445, 1482, 1484, 1487, 1501, 1518, 1521, 1527, 1611, 1643, 1780, 1782, 2900, 2994, 3002, 3025, 3038, 3045, 3064, 3068, 3070, 3106, 3117, 3129, 3154, 3259, 3286, 3508, 3598, 3606, 3683
Zero-point energy: 882.5 kJ/mol
Entropy at 298.15 K (vibrations below 60 cm^-1 counted as 60): 598.2 J/(mol K)
Rotational constants (GHz): 0.437, 0.196, 0.157

**CP(C)C[C@](O)(C#N)C1CCC1, C9H16NOP**

28
CP(C)C[C@](O)(C#N)C1CCC1 C9H16NOP
C 3.04 -1.74 -1.31
C -1.32 -0.87 0.63
H -3.16 3.02 0.62
H 0.82 -3.79 -1.79
O 0.46 -0.32 2.10
C 0.88 -0.28 -0.29
C -1.34 2.03 -0.28
H -1.63 3.86 0.90
C -0.52 1.44 0.89
H 3.77 -1.17 -0.73
C -1.64 1.88 1.85
H 0.45 -2.21 -2.51
C -2.10 2.89 0.77
H 0.87 -1.20 2.04
H 0.39 2.01 1.07
H 2.82 -1.19 -2.23
C 0.45 -2.78 -1.58
N -2.25 -1.53 0.45
H -2.38 1.09 1.99
H 1.73 0.38 -0.11
P 1.53 -2.02 -0.31
C -0.11 -0.03 0.84
H 0.44 -0.01 -1.26
H 3.48 -2.70 -1.57
H -0.79 2.55 -1.07
H -2.00 1.28 -0.72
H -1.34 2.27 2.82
H -0.56 -2.87 -1.20

Vibrational wavenumbers, cm⁻¹: 49, 60, 84, 109, 111, 154, 176, 187, 198, 222, 225, 269, 289, 308, 350, 426, 435, 464, 571, 596, 678, 696, 706, 733, 743, 789, 804, 836, 852, 902, 921, 933, 940, 971, 975, 998, 1014, 1055, 1124, 1145, 1171, 1210, 1234, 1249, 1260, 1262, 1266, 1287, 1293, 1321, 1337, 1369, 1404, 1444, 1469, 1470, 1478, 1485, 1485, 1492, 1520, 2277, 3027, 3029, 3030, 3058, 3067, 3072, 3073, 3092, 3116, 3116, 3119, 3131, 3131, 3141, 3144, 3732
Zero-point energy: 621.8 kJ/mol
Entropy at 298.15 K (vibrations below 60 cm^-1 counted as 60): 494.8 J/(mol K)
Rotational constants (GHz): 1.494, 0.470, 0.443

**C=C[C@H]([SiH3])N/C=C/OC, C6H13NOSi**

22
C=C[C@H]([SiH3])N/C=C/OC C6H13NOSi
Si -2.51 -1.14 1.54
C -1.57 0.97 -0.05
C -1.20 -0.42 0.39
H 4.48 0.32 -1.67
O 2.48 0.17 -1.69
C 1.26 -0.22 0.36
H -1.17 -1.08 -0.49
H -2.51 0.49 -1.88
H -3.85 -0.98 0.95
C 3.68 0.17 -0.95
H 2.15 -0.23 0.98
N 0.08 -0.53 1.07
H 0.07 -0.09 1.98
H 3.82 -0.78 -0.43
H 3.69 0.98 -0.22
H -2.51 2.28 -1.41
H -1.29 1.77 0.63
H 0.47 0.02 -1.60
C -2.23 1.26 -1.17
H -2.45 -0.40 2.82
H -2.23 -2.56 1.80
C 1.33 -0.01 -0.96

Vibrational wavenumbers, cm⁻¹: 55, 56, 79, 101, 138, 191, 209, 246, 261, 271, 303, 369, 443, 518, 571, 603, 619, 646, 690, 793, 849, 920, 926, 929, 943, 959, 963, 988, 1013, 1049, 1129, 1183, 1187, 1195, 1236, 1255, 1294, 1319, 1343, 1371, 1452, 1476, 1502, 1509, 1519, 1677, 1721, 2234, 2262, 2267, 3007, 3020, 3069, 3136, 3143, 3152, 3208, 3234, 3235, 3553
Zero-point energy: 470.1 kJ/mol
Entropy at 298.15 K (vibrations below 60 cm^-1 counted as 60): 448.7 J/(mol K)
Rotational constants (GHz): 2.526, 0.637, 0.538

**CS(=O)(=O)c1c(C(=O)O)nsc1S(N)(=O)=O, C5H6N2O6S3**

22
CS(=O)(=O)c1c(C(=O)O)nsc1S(N)(=O)=O C5H6N2O6S3
C 1.11 0.76 -0.59
O 1.20 -3.68 0.56
O -1.92 0.57 -0.96
O 0.16 -2.43 2.12
O -0.12 2.93 -0.02
N 2.49 -1.18 0.04
H -1.10 1.82 -2.25
N -0.23 2.33 -2.40
S 0.68 2.42 -1.08
S 2.74 0.30 -0.62
C 0.36 -0.26 -0.05
H 0.28 2.09 -3.23
C -1.77 0.32 1.62
H -1.30 -0.33 2.36
O 1.92 3.00 -1.45
H -2.85 0.30 1.72
H -1.39 1.34 1.66
S -1.41 -0.33 0.03
C 0.78 -2.54 1.09
C 1.21 -1.34 0.31
O -1.76 -1.71 -0.03
H 0.91 -4.39 1.15

Vibrational wavenumbers, cm⁻¹: 43, 58, 74, 95, 118, 140, 155, 180, 198, 230, 243, 252, 273, 318, 326, 355, 368, 402, 434, 484, 487, 501, 532, 554, 583, 611, 614, 661, 683, 723, 775, 795, 823, 869, 918, 969, 997, 1003, 1098, 1115, 1186, 1198, 1212, 1330, 1356, 1375, 1388, 1433, 1458, 1467, 1469, 1524, 1591, 1811, 3052, 3163, 3174, 3486, 3638, 3761
Zero-point energy: 359.6 kJ/mol
Entropy at 298.15 K (vibrations below 60 cm^-1 counted as 60): 527.3 J/(mol K)
Rotational constants (GHz): 0.637, 0.365, 0.265